## Enthalpies of isomers (calculated, isolated molecules, 298.15 K, ±1.2 kJ/mol)

### C10H16F3N3O5S

| isomer | enthalpy above the lowest of these (kJ/mol) |
| --- | --- |
| NS(=O)(=O)[C@@H]1[C@@H]2CCCC[C@]2(NO)N1C(=O)COC(F)(F)F | 13.8 |
| NS(=O)(=O)[C@@H]1[C@H]2CCCC[C@@]2(NO)N1C(=O)COC(F)(F)F | 0.0 |
| NS(=O)(=O)[C@@H]1[C@@H]2CCCC[C@@]2(NO)N1C(=O)COC(F)(F)F | 63.4 |
| NS(=O)(=O)[C@@H]1[C@H]2CCCC[C@]2(NO)N1C(=O)COC(F)(F)F | 46.9 |

### C13H16

| isomer | enthalpy above the lowest of these (kJ/mol) |
| --- | --- |
| Cc1ccc([C@H]2[C@@H]3CCC[C@@H]32)cc1 | 0.0 |
| Cc1ccc([C@@H]2[C@@H]3CCC[C@@H]32)cc1 | 7.2 |